Bonds broken and formed, computed (isolated molecules, 298.15 K, bond dissociation enthalpies in kJ/mol, machine-learned potential, ±2 kJ/mol):

OCC(CC(F)(F)F)OC(F)(F)F + Cl -> OCC(Cl)CC(F)(F)F + OC(F)(F)F; broken C-O in OCC(CC(F)(F)F)OC(F)(F)F 410.9, Cl-H in Cl 431.1; formed C-Cl in OCC(Cl)CC(F)(F)F 352.6, O-H in OC(F)(F)F 500.1; ΔH 842.0 - 852.7 = -10.7 kJ/mol